# Computed proton affinities (gas phase, 298.15 K, ±0.6 kcal/mol)

## CC(=O)CC1COC(=O)C1C(N)=O

ion formed: atom; proton affinity (kcal/mol)
CC(=O)CC1COC(=O)C1C(N)=[OH+]: O; 219.5

## NCOC(=O)c1cccc(C(F)(F)F)c1

[NH3+]COC(=O)c1cccc(C(F)(F)F)c1: N; 211.1
NCOC(=[OH+])c1cccc(C(F)(F)F)c1: O; 205.6